Molecules relaxed and distorted: computed positions (Å); atoms in the order of the SMILES, hydrogens last

# CS(=O)(=O)c1cccc(/C=C\c2ccncc2)c1

13.9 kcal/mol higher:
atom,x (Å),y (Å),z (Å)
C1,-1.853,1.563,1.768
S2,-0.181,2.074,2.137
O3,-0.100,2.319,3.534
O4,0.183,3.104,1.194
C5,0.779,0.637,1.739
C6,1.235,-0.192,2.823
C7,1.959,-1.300,2.480
C8,2.271,-1.555,1.158
C9,1.785,-0.751,0.116
C10,2.074,-1.103,-1.297
C11,1.224,-0.974,-2.329
C12,-0.192,-0.613,-2.207
C13,-0.987,-1.223,-1.322
C14,-2.363,-0.826,-1.279
N15,-2.897,0.148,-2.092
C16,-2.099,0.660,-2.952
C17,-0.758,0.341,-3.099
C18,1.092,0.371,0.438
H19,-2.471,2.448,1.996
H20,-1.882,1.288,0.681
H21,-2.095,0.749,2.401
H22,0.977,0.078,3.773
H23,2.325,-1.962,3.232
H24,2.851,-2.445,0.915
H25,3.079,-1.445,-1.507
H26,1.593,-1.173,-3.305
H27,-0.668,-1.993,-0.622
H28,-3.054,-1.304,-0.549
H29,-2.498,1.471,-3.606
H30,-0.091,0.858,-3.807
H31,0.735,1.057,-0.342

Relaxed:
atom,x (Å),y (Å),z (Å)
C1,-1.827,1.578,1.755
S2,-0.178,2.082,2.140
O3,-0.100,2.307,3.554
O4,0.187,3.113,1.213
C5,0.779,0.645,1.763
C6,1.210,-0.189,2.790
C7,1.967,-1.308,2.464
C8,2.261,-1.591,1.135
C9,1.798,-0.770,0.103
C10,2.096,-1.099,-1.303
C11,1.243,-0.990,-2.332
C12,-0.184,-0.626,-2.236
C13,-1.039,-1.236,-1.318
C14,-2.371,-0.850,-1.274
N15,-2.902,0.092,-2.061
C16,-2.083,0.659,-2.949
C17,-0.739,0.331,-3.083
C18,1.073,0.375,0.434
H19,-2.459,2.436,1.972
H20,-1.885,1.318,0.701
H21,-2.096,0.736,2.387
H22,0.973,0.061,3.814
H23,2.331,-1.958,3.246
H24,2.848,-2.467,0.890
H25,3.102,-1.445,-1.511
H26,1.616,-1.194,-3.329
H27,-0.672,-2.002,-0.650
H28,-3.049,-1.317,-0.570
H29,-2.523,1.416,-3.585
H30,-0.130,0.833,-3.823
H31,0.754,1.065,-0.335

# CC(=O)OC1=CCC[C@@H]1C(=O)O

Relaxed:
atom,x (Å),y (Å),z (Å)
C1,-2.016,-2.806,-0.639
C2,-1.706,-1.383,-0.296
O3,-2.349,-0.666,0.417
O4,-0.563,-0.988,-0.924
C5,-0.066,0.257,-0.592
C6,0.301,1.169,-1.487
C7,0.969,2.335,-0.818
C8,0.647,2.119,0.675
C9,0.308,0.631,0.826
C10,1.492,-0.200,1.266
O11,2.632,0.175,1.345
O12,1.122,-1.467,1.553
H13,-2.041,-2.928,-1.719
H14,-1.227,-3.446,-0.249
H15,-2.970,-3.081,-0.204
H16,0.172,1.058,-2.553
H17,0.598,3.293,-1.180
H18,2.046,2.313,-1.001
H19,-0.235,2.697,0.942
H20,1.466,2.411,1.326
H21,-0.512,0.441,1.515
H22,1.930,-1.937,1.793

160.3 kcal/mol higher:
atom,x (Å),y (Å),z (Å)
C1,-2.095,-2.758,-0.624
C2,-1.784,-1.509,-0.285
O3,-2.336,-0.610,0.383
O4,-0.536,-1.003,-1.012
C5,-0.122,0.280,-0.705
C6,0.332,1.297,-1.358
C7,1.011,2.220,-0.859
C8,0.615,2.100,0.681
C9,0.436,0.571,0.869
C10,1.502,-0.208,1.332
O11,2.636,-0.039,1.231
O12,1.130,-1.296,1.600
H13,-1.995,-2.933,-1.825
H14,-1.279,-3.488,-0.200
H15,-2.886,-3.094,-0.301
H16,0.183,1.143,-2.524
H17,0.681,3.245,-1.078
H18,2.039,2.278,-1.049
H19,-0.210,2.740,0.963
H20,1.439,2.442,1.354
H21,-0.694,0.446,1.603
H22,1.953,-1.893,1.717

# Cc1ccc([C@H]2N[C@H]2c2ccc(C)cc2)cc1

195.2 kcal/mol higher:
atom,x (Å),y (Å),z (Å)
C1,3.995,-1.770,1.358
C2,2.989,-0.799,0.431
C3,2.981,-1.134,-0.814
C4,2.149,-0.257,-1.725
C5,1.504,0.895,-1.314
C6,0.696,1.634,-1.978
N7,-0.226,1.085,-3.083
C8,-0.909,1.823,-1.810
C9,-1.674,0.938,-0.740
C10,-1.338,-0.419,-0.603
C11,-1.973,-1.008,0.358
C12,-2.918,-0.413,1.255
C13,-3.746,-1.103,2.299
C14,-3.225,0.921,0.936
C15,-2.461,1.731,-0.029
C16,1.595,1.014,0.192
C17,2.252,0.234,0.904
H18,4.945,-1.169,1.394
H19,3.495,-1.908,2.259
H20,4.116,-2.702,0.872
H21,3.523,-1.797,-1.310
H22,1.973,-0.533,-2.618
H23,1.103,2.759,-2.210
H24,-0.345,0.284,-2.919
H25,-1.291,2.648,-2.088
H26,-0.610,-0.914,-1.126
H27,-1.884,-2.063,0.602
H28,-4.474,-1.903,1.794
H29,-2.998,-1.890,2.855
H30,-4.231,-0.456,3.062
H31,-4.002,1.463,1.510
H32,-2.757,2.622,-0.326
H33,1.028,1.896,0.667
H34,2.528,0.538,2.147

Relaxed:
atom,x (Å),y (Å),z (Å)
C1,3.953,-1.716,1.305
C2,3.086,-0.842,0.444
C3,2.953,-1.083,-0.922
C4,2.163,-0.261,-1.720
C5,1.478,0.818,-1.168
C6,0.628,1.696,-2.018
N7,-0.252,1.123,-3.044
C8,-0.856,1.747,-1.854
C9,-1.576,0.963,-0.820
C10,-1.347,-0.393,-0.574
C11,-2.037,-1.058,0.430
C12,-2.980,-0.400,1.221
C13,-3.734,-1.138,2.291
C14,-3.212,0.949,0.971
C15,-2.523,1.619,-0.034
C16,1.612,1.066,0.198
C17,2.404,0.246,0.990
H18,4.914,-1.238,1.498
H19,3.483,-1.906,2.269
H20,4.147,-2.672,0.825
H21,3.472,-1.921,-1.367
H22,2.074,-0.463,-2.779
H23,1.104,2.614,-2.343
H24,-0.279,0.114,-2.925
H25,-1.328,2.696,-2.078
H26,-0.614,-0.941,-1.151
H27,-1.836,-2.107,0.605
H28,-4.492,-1.790,1.855
H29,-3.064,-1.762,2.881
H30,-4.236,-0.446,2.963
H31,-3.940,1.485,1.567
H32,-2.723,2.668,-0.213
H33,1.071,1.890,0.645
H34,2.484,0.445,2.051

# COc1ccc([C@@H](C[N+](=O)[O-])OC(C)=O)cc1

7.6 kcal/mol higher:
atom,x (Å),y (Å),z (Å)
C1,-2.661,-0.515,-4.098
O2,-2.266,0.677,-3.448
C3,-1.615,0.547,-2.265
C4,-1.212,1.741,-1.659
C5,-0.537,1.710,-0.453
C6,-0.258,0.497,0.178
C7,0.410,0.375,1.480
C8,-0.483,0.017,2.603
N9,0.220,0.015,3.925
O10,0.841,1.021,4.224
O11,0.113,-0.984,4.615
O12,1.529,-0.475,1.517
C13,2.685,-0.038,0.959
C14,3.736,-1.102,1.028
O15,2.813,1.058,0.486
C16,-0.661,-0.684,-0.433
C17,-1.334,-0.671,-1.651
H18,-3.362,-1.085,-3.484
H19,-3.151,-0.207,-5.015
H20,-1.797,-1.137,-4.338
H21,-1.427,2.673,-2.161
H22,-0.205,2.635,-0.001
H23,0.847,1.460,1.737
H24,-1.317,0.707,2.701
H25,-0.840,-0.995,2.445
H26,3.906,-1.378,2.068
H27,4.652,-0.733,0.583
H28,3.392,-1.990,0.502
H29,-0.434,-1.634,0.033
H30,-1.627,-1.605,-2.105

Relaxed:
atom,x (Å),y (Å),z (Å)
C1,-2.661,-0.515,-4.098
O2,-2.266,0.677,-3.448
C3,-1.615,0.547,-2.265
C4,-1.212,1.741,-1.659
C5,-0.537,1.710,-0.453
C6,-0.258,0.497,0.178
C7,0.450,0.475,1.504
C8,-0.483,0.017,2.603
N9,0.220,0.015,3.925
O10,0.841,1.021,4.224
O11,0.113,-0.984,4.615
O12,1.529,-0.475,1.517
C13,2.685,-0.038,0.959
C14,3.736,-1.102,1.028
O15,2.813,1.058,0.486
C16,-0.661,-0.684,-0.433
C17,-1.334,-0.671,-1.651
H18,-3.362,-1.085,-3.484
H19,-3.151,-0.207,-5.015
H20,-1.797,-1.137,-4.338
H21,-1.427,2.673,-2.161
H22,-0.205,2.635,-0.001
H23,0.847,1.460,1.737
H24,-1.317,0.707,2.701
H25,-0.840,-0.995,2.445
H26,3.906,-1.378,2.068
H27,4.652,-0.733,0.583
H28,3.392,-1.990,0.502
H29,-0.434,-1.634,0.033
H30,-1.627,-1.605,-2.105